Castle cut from germanium, Ge24H36, heated, 1.5 ps at each temperature, computed

{"temperature (K)": "300", "bonds left from before heating": "100%", "pieces": "1", "outcome": "bends but holds"}
{"temperature (K)": "700", "bonds left from before heating": "100%", "pieces": "1", "outcome": "bends but holds"}
{"temperature (K)": "1100", "bonds left from before heating": "100%", "pieces": "1", "outcome": "bends but holds"}
{"temperature (K)": "1600", "bonds left from before heating": "100%", "pieces": "1", "outcome": "bends but holds"}
{"temperature (K)": "2200", "bonds left from before heating": "100%", "pieces": "1", "outcome": "holds its shape"}